Vibrations, calculated (gas phase, harmonic):

CC(=O)N[C@H](c1ccccc1)[C@H]1C[C@H]1/C=N\O, C13H16N2O2

Harmonic vibrations (cm^-1): 22, 29, 47, 58, 64, 81, 92, 109, 155, 190, 244, 250, 296, 318, 334, 397, 399, 409, 459, 510, 537, 562, 589, 625, 629, 651, 689, 704, 709, 763, 829, 846, 855, 862, 881, 906, 917, 932, 967, 985, 1000, 1003, 1018, 1022, 1028, 1048, 1060, 1077, 1096, 1132, 1142, 1167, 1172, 1188, 1196, 1231, 1241, 1263, 1304, 1317, 1320, 1344, 1348, 1389, 1398, 1403, 1432, 1480, 1489, 1494, 1501, 1531, 1541, 1636, 1654, 1696, 1755, 3022, 3052, 3130, 3138, 3159, 3160, 3171, 3175, 3176, 3183, 3187, 3195, 3207, 3235, 3583, 3837
Zero-point energy: 171.0 kcal/mol
Entropy at 298.15 K (vibrations below 60 cm^-1 counted as 60): 549.6 J/(mol K)
Rotational constants (GHz): 0.753, 0.330, 0.266

CC(=O)N[C@H](c1ccccn1)[C@H]1CCCS1, C12H16N2OS

Harmonic vibrations (cm^-1): 45, 58, 62, 65, 77, 89, 108, 116, 202, 226, 244, 288, 306, 312, 412, 419, 489, 503, 523, 534, 583, 626, 643, 668, 691, 703, 762, 772, 786, 832, 858, 891, 907, 911, 967, 982, 992, 1010, 1014, 1016, 1019, 1051, 1060, 1069, 1088, 1114, 1132, 1156, 1170, 1184, 1223, 1228, 1262, 1267, 1282, 1293, 1304, 1328, 1344, 1366, 1369, 1393, 1410, 1472, 1481, 1485, 1491, 1493, 1506, 1512, 1541, 1617, 1644, 1734, 3048, 3056, 3057, 3063, 3074, 3095, 3099, 3108, 3124, 3140, 3149, 3176, 3193, 3212, 3220, 3617
Zero-point energy: 167.6 kcal/mol
Entropy at 298.15 K (vibrations below 60 cm^-1 counted as 60): 529.0 J/(mol K)
Rotational constants (GHz): 0.588, 0.421, 0.302

CC(=O)N[C@H](c1ccccn1)[C@@H]1CCCS1, C12H16N2OS

Harmonic vibrations (cm^-1): 43, 44, 52, 58, 72, 81, 85, 122, 191, 242, 253, 270, 298, 327, 393, 409, 463, 502, 523, 535, 564, 625, 630, 656, 675, 701, 744, 761, 798, 861, 871, 901, 912, 930, 979, 982, 992, 1010, 1014, 1016, 1039, 1060, 1064, 1069, 1097, 1117, 1136, 1146, 1168, 1190, 1210, 1234, 1255, 1268, 1284, 1298, 1304, 1324, 1348, 1362, 1373, 1387, 1407, 1473, 1481, 1488, 1490, 1494, 1507, 1510, 1542, 1620, 1644, 1736, 3044, 3047, 3055, 3057, 3066, 3094, 3096, 3111, 3127, 3143, 3147, 3175, 3193, 3209, 3216, 3618
Zero-point energy: 167.4 kcal/mol
Entropy at 298.15 K (vibrations below 60 cm^-1 counted as 60): 534.8 J/(mol K)
Rotational constants (GHz): 0.533, 0.419, 0.265

CC(=O)N[C@H](c1ncno1)n1cncc1SCCO, C10H13N5O3S

Harmonic vibrations (cm^-1): 26, 32, 40, 43, 58, 66, 84, 87, 114, 152, 161, 189, 191, 236, 255, 298, 322, 333, 373, 425, 468, 508, 528, 548, 555, 638, 644, 651, 666, 668, 672, 701, 819, 824, 844, 848, 869, 905, 920, 925, 974, 975, 989, 1020, 1044, 1045, 1063, 1110, 1113, 1136, 1175, 1188, 1198, 1235, 1251, 1263, 1267, 1281, 1302, 1308, 1326, 1365, 1374, 1398, 1413, 1429, 1457, 1467, 1480, 1485, 1496, 1518, 1522, 1547, 1565, 1618, 1752, 3002, 3046, 3062, 3062, 3067, 3119, 3148, 3155, 3258, 3263, 3277, 3608, 3740
Zero-point energy: 153.9 kcal/mol
Entropy at 298.15 K (vibrations below 60 cm^-1 counted as 60): 589.6 J/(mol K)
Rotational constants (GHz): 0.390, 0.334, 0.256

CC(=O)N[C@H](c1nnc([C@H](C)CO)cc1C(C)C)[C@H](N)O, C14H24N4O3

Harmonic vibrations (cm^-1): 17, 20, 49, 51, 57, 78, 83, 92, 108, 114, 134, 140, 157, 185, 209, 219, 228, 236, 251, 274, 280, 284, 308, 318, 323, 347, 364, 389, 421, 477, 487, 507, 510, 522, 549, 581, 613, 639, 660, 682, 714, 732, 736, 817, 833, 868, 880, 903, 925, 931, 947, 960, 972, 975, 984, 1001, 1011, 1061, 1066, 1100, 1106, 1122, 1126, 1136, 1144, 1149, 1155, 1186, 1200, 1213, 1215, 1238, 1254, 1264, 1276, 1305, 1334, 1344, 1364, 1367, 1381, 1400, 1407, 1408, 1412, 1420, 1430, 1431, 1449, 1460, 1480, 1488, 1494, 1496, 1501, 1503, 1513, 1514, 1522, 1526, 1544, 1580, 1633, 1669, 1730, 3008, 3026, 3033, 3045, 3056, 3059, 3068, 3078, 3088, 3101, 3111, 3118, 3118, 3121, 3134, 3135, 3140, 3154, 3224, 3502, 3590, 3606, 3625, 3863
Zero-point energy: 242.0 kcal/mol
Entropy at 298.15 K (vibrations below 60 cm^-1 counted as 60): 669.3 J/(mol K)
Rotational constants (GHz): 0.397, 0.205, 0.196